## Conformers (calculated, isolated molecules, atoms numbered as in the SMILES, hydrogens last, from a machine-learned potential, ±0.1 kcal/mol)

### C[C@@H](CS(C)(=O)=O)C(F)(F)F

{"conformer": "1", "shape": "C1-C2-C3-S4 -74°; C2-C3-S4-C5 -168°; C1-C2-C8-F9 177°", "delta_e_kcal_per_mol": 0.00}
{"conformer": "2", "shape": "C1-C2-C3-S4 -88°; C2-C3-S4-C5 -76°; C1-C2-C8-F9 56°", "delta_e_kcal_per_mol": 0.47}
{"conformer": "3", "shape": "C1-C2-C3-S4 -67°; C2-C3-S4-C5 92°; C1-C2-C8-F9 178°", "delta_e_kcal_per_mol": 1.24}
{"conformer": "4", "shape": "C1-C2-C3-S4 62°; C2-C3-S4-C5 84°; C1-C2-C8-F9 -174°", "delta_e_kcal_per_mol": 3.06}

### C[C@@H](CS(C)(=O)=O)C(N)=O

{"conformer": "1", "shape": "C1-C2-C3-S4 -175°; C2-C3-S4-C5 -90°; C1-C2-C8-N9 126°; C2-C8-N9-H20 173°", "delta_e_kcal_per_mol": 0.00}
{"conformer": "2", "shape": "C1-C2-C3-S4 -177°; C2-C3-S4-C5 -101°; C1-C2-C8-N9 100°; C2-C8-N9-H20 174°", "delta_e_kcal_per_mol": 0.07}
{"conformer": "3", "shape": "C1-C2-C3-S4 -131°; C2-C3-S4-C5 -177°; C1-C2-C8-N9 172°; C2-C8-N9-H20 2°; hydrogen bond N9-H···O6 2.02 Å", "delta_e_kcal_per_mol": 0.95}
{"conformer": "4", "shape": "C1-C2-C3-S4 -159°; C2-C3-S4-C5 -162°; C1-C2-C8-N9 106°; C2-C8-N9-H20 172°", "delta_e_kcal_per_mol": 1.18}
{"conformer": "5", "shape": "C1-C2-C3-S4 -77°; C2-C3-S4-C5 -171°; C1-C2-C8-N9 74°; C2-C8-N9-H20 -179°", "delta_e_kcal_per_mol": 2.20}

### C[C@@H](CS(C)(=O)=O)N(C)C

{"conformer": "1", "shape": "C1-C2-C3-S4 -164°; C2-C3-S4-C5 -80°; C1-C2-N8-C9 -47°", "delta_e_kcal_per_mol": 0.00}
{"conformer": "2", "shape": "C1-C2-C3-S4 -85°; C2-C3-S4-C5 -178°; C1-C2-N8-C9 162°", "delta_e_kcal_per_mol": 1.71}
{"conformer": "3", "shape": "C1-C2-C3-S4 -87°; C2-C3-S4-C5 -72°; C1-C2-N8-C9 -56°", "delta_e_kcal_per_mol": 1.86}
{"conformer": "4", "shape": "C1-C2-C3-S4 -67°; C2-C3-S4-C5 -164°; C1-C2-N8-C9 -50°", "delta_e_kcal_per_mol": 1.96}
{"conformer": "5", "shape": "C1-C2-C3-S4 -84°; C2-C3-S4-C5 -69°; C1-C2-N8-C9 163°", "delta_e_kcal_per_mol": 2.17}

### C[C@@H](CS(C)(=O)=O)OO

{"conformer": "1", "shape": "C1-C2-C3-S4 166°; C2-C3-S4-C5 45°; C1-C2-O8-O9 -65°; C2-O8-O9-H19 -99°; hydrogen bond O9-H···O7 1.90 Å", "delta_e_kcal_per_mol": 0.00}
{"conformer": "2", "shape": "C1-C2-C3-S4 172°; C2-C3-S4-C5 168°; C1-C2-O8-O9 -68°; C2-O8-O9-H19 -102°; hydrogen bond O9-H···O7 1.97 Å", "delta_e_kcal_per_mol": 0.80}
{"conformer": "3", "shape": "C1-C2-C3-S4 91°; C2-C3-S4-C5 -48°; C1-C2-O8-O9 168°; C2-O8-O9-H19 97°; hydrogen bond O9-H···O6 1.86 Å", "delta_e_kcal_per_mol": 1.40}
{"conformer": "4", "shape": "C1-C2-C3-S4 -173°; C2-C3-S4-C5 -85°; C1-C2-O8-O9 70°; C2-O8-O9-H19 98°", "delta_e_kcal_per_mol": 2.07}
{"conformer": "5", "shape": "C1-C2-C3-S4 62°; C2-C3-S4-C5 68°; C1-C2-O8-O9 174°; C2-O8-O9-H19 -114°", "delta_e_kcal_per_mol": 2.48}

19
C[C@@H](CS(C)(=O)=O)OO conformer 1, 0.00 kcal/mol
C -1.3805 1.9366 0.5530
C -0.3114 0.8645 0.4937
C -0.8365 -0.3883 -0.2061
S 0.3925 -1.5787 -0.7022
C 1.4781 -1.7248 0.6789
O -0.2722 -2.8329 -0.8897
O 1.1431 -1.0166 -1.7969
O 0.8978 1.3434 -0.0759
O 0.6337 1.6828 -1.4576
H -2.2683 1.5619 1.0615
H -1.0048 2.8022 1.0933
H -1.6541 2.2423 -0.4540
H 0.0102 0.6043 1.5053
H -1.3356 -0.1379 -1.1431
H -1.5417 -0.9180 0.4325
H 1.9826 -0.7766 0.8379
H 2.1904 -2.4991 0.4032
H 0.9061 -2.0385 1.5483
H 0.9705 0.8735 -1.8822

19
C[C@@H](CS(C)(=O)=O)OO conformer 2, 0.80 kcal/mol
C 0.2645 2.2441 -1.2359
C 0.4620 0.7504 -1.0725
C 0.1288 0.3130 0.3526
S 0.1419 -1.4596 0.5113
C 0.0874 -1.7113 2.2578
O 1.3952 -1.9523 0.0256
O -1.0939 -1.9729 -0.0235
O -0.2610 0.0077 -2.0412
O -1.6741 0.1604 -1.7595
H 0.8819 2.7937 -0.5255
H -0.7792 2.5034 -1.0713
H 0.5436 2.5407 -2.2441
H 1.4912 0.4656 -1.2970
H -0.8610 0.6566 0.6488
H 0.8770 0.7029 1.0423
H 0.0503 -2.7896 2.3943
H -0.8105 -1.2509 2.6603
H 0.9872 -1.3036 2.7090
H -1.8311 -0.6984 -1.3316

19
C[C@@H](CS(C)(=O)=O)OO conformer 3, 1.40 kcal/mol
C -1.4983 1.3406 0.4132
C -0.7216 0.7849 -0.7644
C 0.7956 0.7176 -0.5264
S 1.4752 -0.7771 0.1733
C 0.4918 -1.1945 1.5747
O 1.3143 -1.8349 -0.7933
O 2.7933 -0.4540 0.6303
O -1.2923 -0.4834 -1.0307
O -0.7819 -0.9196 -2.3117
H -1.1359 2.3376 0.6564
H -2.5525 1.4057 0.1557
H -1.4000 0.7132 1.2962
H -0.8828 1.4223 -1.6362
H 1.1295 1.5336 0.1122
H 1.3443 0.7769 -1.4674
H 0.5189 -0.3778 2.2909
H 0.9706 -2.0768 1.9943
H -0.5162 -1.4236 1.2437
H -0.0520 -1.4909 -2.0107

19
C[C@@H](CS(C)(=O)=O)OO conformer 4, 2.07 kcal/mol
C -0.8373 1.7363 1.5122
C -0.4323 0.4317 0.8609
C -0.6696 0.4439 -0.6357
S -0.4035 -1.1330 -1.4332
C 1.3304 -1.2018 -1.7528
O -1.0771 -1.0743 -2.6979
O -0.7308 -2.1658 -0.4912
O 0.9688 0.1910 1.0021
O 1.2125 -0.0932 2.3972
H -1.9142 1.8801 1.4310
H -0.5680 1.7194 2.5648
H -0.3316 2.5738 1.0334
H -0.9710 -0.4119 1.2960
H -1.7154 0.6657 -0.8470
H -0.0521 1.1863 -1.1421
H 1.4973 -2.1690 -2.2214
H 1.5941 -0.4013 -2.4381
H 1.8688 -1.1195 -0.8149
H 1.2310 -1.0581 2.3767

### C[C@@H](CS(C)(=O)=O)S(C)(=O)=O

{"conformer": "1", "shape": "C1-C2-C3-S4 -74°; C2-C3-S4-C5 -168°; C1-C2-S8-C9 63°", "delta_e_kcal_per_mol": 0.00}
{"conformer": "2", "shape": "C1-C2-C3-S4 -120°; C2-C3-S4-C5 177°; C1-C2-S8-C9 166°", "delta_e_kcal_per_mol": 0.75}
{"conformer": "3", "shape": "C1-C2-C3-S4 -89°; C2-C3-S4-C5 -77°; C1-C2-S8-C9 -62°", "delta_e_kcal_per_mol": 0.88}
{"conformer": "4", "shape": "C1-C2-C3-S4 -64°; C2-C3-S4-C5 -160°; C1-C2-S8-C9 -56°", "delta_e_kcal_per_mol": 1.14}
{"conformer": "5", "shape": "C1-C2-C3-S4 -67°; C2-C3-S4-C5 93°; C1-C2-S8-C9 66°", "delta_e_kcal_per_mol": 1.90}

### C[C@@H](CS)C(F)(F)F

{"conformer": "1", "shape": "C1-C2-C3-S4 -67°; C2-C3-S4-H15 73°; C1-C2-C5-F6 -62°", "delta_e_kcal_per_mol": 0.00}
{"conformer": "2", "shape": "C1-C2-C3-S4 -66°; C2-C3-S4-H15 -172°; C1-C2-C5-F6 57°", "delta_e_kcal_per_mol": 0.92}
{"conformer": "3", "shape": "C1-C2-C3-S4 52°; C2-C3-S4-H15 71°; C1-C2-C5-F6 62°", "delta_e_kcal_per_mol": 0.95}
{"conformer": "4", "shape": "C1-C2-C3-S4 -156°; C2-C3-S4-H15 -69°; C1-C2-C5-F6 58°", "delta_e_kcal_per_mol": 1.08}
{"conformer": "5", "shape": "C1-C2-C3-S4 55°; C2-C3-S4-H15 -75°; C1-C2-C5-F6 -57°", "delta_e_kcal_per_mol": 2.01}

15
C[C@@H](CS)C(F)(F)F conformer 1, 0.00 kcal/mol
C -0.9218 1.0679 -0.1498
C 0.2052 0.1761 0.3504
C -0.0622 -1.3085 0.1086
S -1.4323 -1.9772 1.0850
C 1.5124 0.5636 -0.3062
F 1.4759 0.4019 -1.6369
F 1.8232 1.8441 -0.0736
F 2.5339 -0.1746 0.1494
H -0.6813 2.1190 -0.0109
H -1.8318 0.8552 0.4059
H -1.1104 0.8928 -1.2088
H 0.3565 0.3362 1.4191
H -0.2415 -1.4996 -0.9477
H 0.7998 -1.9005 0.4102
H -2.4256 -1.3964 0.4053

15
C[C@@H](CS)C(F)(F)F conformer 2, 0.92 kcal/mol
C 0.4233 0.5671 1.3712
C -0.2645 0.3574 0.0279
C 0.6088 -0.3957 -0.9724
S 2.0410 0.6417 -1.3978
C -1.5695 -0.3847 0.2154
F -2.3868 0.2649 1.0520
F -1.3845 -1.6133 0.7181
F -2.2305 -0.5305 -0.9409
H 0.6921 -0.3905 1.8151
H -0.2240 1.1018 2.0615
H 1.3345 1.1450 1.2373
H -0.5424 1.3221 -0.4022
H 0.0470 -0.6042 -1.8783
H 0.9496 -1.3330 -0.5372
H 2.5058 -0.1482 -2.3699

15
C[C@@H](CS)C(F)(F)F conformer 3, 0.95 kcal/mol
C 0.4226 0.2187 1.4988
C 0.4777 0.3112 -0.0188
C 0.5532 -1.0504 -0.7137
S -0.6958 -2.2874 -0.2664
C -0.6527 1.1650 -0.5497
F -0.5666 2.4195 -0.0886
F -0.6285 1.2386 -1.8889
F -1.8639 0.7074 -0.2077
H 1.2794 -0.3477 1.8597
H 0.4510 1.2079 1.9493
H -0.4803 -0.2928 1.8217
H 1.3784 0.8558 -0.3141
H 0.5685 -0.9296 -1.7936
H 1.4948 -1.5169 -0.4268
H -1.7377 -1.6993 -0.8612

15
C[C@@H](CS)C(F)(F)F conformer 4, 1.08 kcal/mol
C -1.6650 -0.1918 -0.1696
C -0.2081 -0.2500 0.2824
C 0.6933 -0.6765 -0.8778
S 2.2775 -1.4400 -0.4439
C 0.1995 1.0960 0.8390
F -0.5854 1.4624 1.8591
F 1.4581 1.1056 1.2981
F 0.1186 2.0634 -0.0863
H -2.3157 0.1478 0.6322
H -1.9891 -1.1838 -0.4773
H -1.7796 0.4833 -1.0165
H -0.0991 -0.9598 1.1030
H 0.1777 -1.4572 -1.4353
H 0.8516 0.1526 -1.5652
H 2.8656 -0.3520 0.0581